Geometry and vibrations of C=C(C)/C=C/OCCC(C)=O, C9H14O2, calculated (gas phase, Å, at the energy minimum)

Vibrational wavenumbers, cm⁻¹: 22, 43, 66, 80, 106, 129, 168, 185, 223, 226, 314, 315, 386, 452, 474, 486, 519, 600, 636, 713, 776, 847, 855, 880, 892, 948, 952, 964, 1000, 1025, 1049, 1067, 1121, 1126, 1193, 1227, 1229, 1308, 1317, 1344, 1357, 1367, 1400, 1416, 1435, 1450, 1468, 1478, 1487, 1492, 1507, 1525, 1658, 1698, 1772, 3033, 3038, 3043, 3049, 3076, 3093, 3097, 3116, 3133, 3146, 3165, 3192, 3213, 3237
Zero-point energy: 559 kJ/mol
Entropy at 298.15 K (vibrations below 60 cm^-1 counted as 60): 476.2 J/(mol K)
Rotational constants (GHz): 3.185, 0.358, 0.324

25
C9H14O2
O 0.8183 -0.5655 0.6963
C 1.5918 0.8064 -2.7034
O -3.1369 0.1856 1.6445
C -1.0034 -0.7251 2.1772
H -0.8561 -1.8053 2.2462
H -2.9513 -1.9822 3.8120
H 3.6261 0.8565 -2.0110
H 3.1541 -0.6697 -2.7449
H -0.6744 0.8636 0.7592
H -0.3954 -0.2869 2.9718
H -4.0429 -0.5782 3.8686
H -0.0642 1.7487 -3.6191
H 2.4467 -0.5142 -0.4712
C 1.4139 -0.1986 -0.4628
C -2.4568 -0.4146 2.4484
H -1.1338 -0.6752 0.0275
H 1.5021 1.7286 -4.6035
C -0.5517 -0.2186 0.8300
C 3.0359 0.4127 -2.8140
H 3.4489 0.7417 -3.7644
H -2.4133 -0.5032 4.5874
C -3.0102 -0.8946 3.7638
C 0.8569 0.4605 -1.4901
H -0.1802 0.7638 -1.4512
C 0.9762 1.4639 -3.6975